Bonds broken and formed (computed, isolated molecules, 298.15 K, bond dissociation enthalpies in kJ/mol, ±1.9 kJ/mol):

CC(=O)C(C)Br + BrBr → Br + CC(Br)C(=O)CBr; broken H-C in CC(=O)C(C)Br 401.7, Br-Br in BrBr 192.5; formed H-Br in Br 364.7, C-Br in CC(Br)C(=O)CBr 261.5; ΔH 594.2 - 626.2 = -32.0 kJ/mol